Bond lengths and angles, computed (gas phase, atoms numbered as in the SMILES, hydrogens last)

**c1ccc(NC[C@@H]2C[C@H]3CCN[C@@H]3C2)cc1**

bond: length (Å)
- C1:C2: 1.394
- C2:C3: 1.384
- C3:C4: 1.402
- C4-N5: 1.391
- N5-C6: 1.448
- C6-C7: 1.519
- C7-C8: 1.564
- C8-C9: 1.517
- C9-C10: 1.517
- C10-C11: 1.554
- C11-N12: 1.492
- N12-C13: 1.452
- C13-C14: 1.516
- C4:C15: 1.398
- C15:C16: 1.393
- C16:C1: 1.387
- C14-C7: 1.559
- C13-C9: 1.511

angle: value (degrees)
- C2-C1-C16: 118.9
- C1-C2-C3: 120.6
- C2-C3-C4: 120.8
- C3-C4-N5: 119.1
- C3-C4-C15: 118.6
- N5-C4-C15: 122.3
- C4-N5-C6: 120.4
- N5-C6-C7: 110.5
- C6-C7-C8: 112.3
- C6-C7-C14: 110.9
- C8-C7-C14: 106.4
- C7-C8-C9: 102.3
- C8-C9-C10: 127.4
- C8-C9-C13: 102.3

**c1ccc(NC[C@@H]2C[C@H]3CCN[C@H]3C2)cc1**

bond: length (Å)
- C1:C2: 1.394
- C2:C3: 1.384
- C3:C4: 1.402
- C4-N5: 1.388
- N5-C6: 1.449
- C6-C7: 1.515
- C7-C8: 1.530
- C8-C9: 1.534
- C9-C10: 1.538
- C10-C11: 1.520
- C11-N12: 1.460
- N12-C13: 1.467
- C13-C14: 1.528
- C4:C15: 1.398
- C15:C16: 1.393
- C16:C1: 1.387
- C14-C7: 1.531
- C13-C9: 1.557

angle: value (degrees)
- C2-C1-C16: 118.8
- C1-C2-C3: 120.6
- C2-C3-C4: 120.7
- C3-C4-N5: 119.5
- C3-C4-C15: 118.5
- N5-C4-C15: 122.0
- C4-N5-C6: 120.3
- N5-C6-C7: 110.9
- C6-C7-C8: 113.0
- C6-C7-C14: 114.8
- C8-C7-C14: 102.0
- C7-C8-C9: 104.7
- C8-C9-C10: 114.6
- C8-C9-C13: 105.3

**c1ccc(NC[C@@H]2C[C@@H]3NCC[C@H]3C[C@@H]3CCN[C@H]23)cc1**

bond: length (Å)
- C1:C2: 1.387
- C2:C3: 1.393
- C3:C4: 1.399
- C4-N5: 1.386
- N5-C6: 1.446
- C6-C7: 1.529
- C7-C8: 1.532
- C8-C9: 1.513
- C9-N10: 1.463
- N10-C11: 1.477
- C11-C12: 1.546
- C12-C13: 1.530
- C13-C14: 1.523
- C14-C15: 1.530
- C15-C16: 1.546
- C16-C17: 1.533
- C17-N18: 1.465
- N18-C19: 1.474
- C4:C20: 1.404
- C20:C21: 1.384
- C21:C1: 1.394
- C19-C7: 1.535
- C13-C9: 1.532
- C19-C15: 1.560

angle: value (degrees)
- C2-C1-C21: 118.8
- C1-C2-C3: 121.1
- C2-C3-C4: 120.3
- C3-C4-N5: 122.5
- C3-C4-C20: 118.4
- N5-C4-C20: 119.1
- C4-N5-C6: 119.9
- N5-C6-C7: 111.2
- C6-C7-C8: 110.7
- C6-C7-C19: 110.4
- C8-C7-C19: 115.4
- C7-C8-C9: 113.7
- C8-C9-N10: 111.9
- C8-C9-C13: 116.7

**c1ccc(NC[C@@H]2C[C@@H]3NCC[C@H]3C[C@H]3CCN[C@@H]32)cc1**

bond: length (Å)
- C1:C2: 1.395
- C2:C3: 1.384
- C3:C4: 1.404
- C4-N5: 1.385
- N5-C6: 1.446
- C6-C7: 1.527
- C7-C8: 1.540
- C8-C9: 1.521
- C9-N10: 1.466
- N10-C11: 1.474
- C11-C12: 1.548
- C12-C13: 1.530
- C13-C14: 1.520
- C14-C15: 1.523
- C15-C16: 1.529
- C16-C17: 1.523
- C17-N18: 1.471
- N18-C19: 1.488
- C4:C20: 1.400
- C20:C21: 1.393
- C21:C1: 1.387
- C19-C7: 1.536
- C13-C9: 1.538
- C19-C15: 1.548

angle: value (degrees)
- C2-C1-C21: 118.8
- C1-C2-C3: 120.7
- C2-C3-C4: 120.8
- C3-C4-N5: 119.2
- C3-C4-C20: 118.3
- N5-C4-C20: 122.4
- C4-N5-C6: 119.3
- N5-C6-C7: 112.1
- C6-C7-C8: 107.6
- C6-C7-C19: 114.5
- C8-C7-C19: 112.3
- C7-C8-C9: 117.1
- C8-C9-N10: 110.7
- C8-C9-C13: 114.8

**c1ccc(NC[C@@H]2C[C@H]3NCC[C@@H]3C[C@@H]3CCN[C@@H]23)cc1**

bond: length (Å)
- C1:C2: 1.387
- C2:C3: 1.393
- C3:C4: 1.400
- C4-N5: 1.383
- N5-C6: 1.444
- C6-C7: 1.529
- C7-C8: 1.536
- C8-C9: 1.522
- C9-N10: 1.459
- N10-C11: 1.467
- C11-C12: 1.543
- C12-C13: 1.537
- C13-C14: 1.517
- C14-C15: 1.526
- C15-C16: 1.547
- C16-C17: 1.538
- C17-N18: 1.464
- N18-C19: 1.472
- C4:C20: 1.405
- C20:C21: 1.384
- C21:C1: 1.395
- C19-C7: 1.533
- C13-C9: 1.527
- C19-C15: 1.547

angle: value (degrees)
- C2-C1-C21: 118.8
- C1-C2-C3: 121.1
- C2-C3-C4: 120.3
- C3-C4-N5: 122.4
- C3-C4-C20: 118.3
- N5-C4-C20: 119.3
- C4-N5-C6: 120.0
- N5-C6-C7: 112.5
- C6-C7-C8: 108.6
- C6-C7-C19: 111.3
- C8-C7-C19: 113.8
- C7-C8-C9: 114.9
- C8-C9-N10: 111.7
- C8-C9-C13: 114.3

**c1ccc(NC[C@@H]2CCCC[C@@H]3COC[C@@H]32)cc1**

bond: length (Å)
- C1:C2: 1.389
- C2:C3: 1.391
- C3:C4: 1.399
- C4-N5: 1.389
- N5-C6: 1.448
- C6-C7: 1.538
- C7-C8: 1.532
- C8-C9: 1.523
- C9-C10: 1.523
- C10-C11: 1.529
- C11-C12: 1.531
- C12-C13: 1.536
- C13-O14: 1.418
- O14-C15: 1.417
- C15-C16: 1.538
- C4:C17: 1.401
- C17:C18: 1.386
- C18:C1: 1.392
- C16-C7: 1.533
- C16-C12: 1.558

angle: value (degrees)
- C2-C1-C18: 118.8
- C1-C2-C3: 121.1
- C2-C3-C4: 120.3
- C3-C4-N5: 122.1
- C3-C4-C17: 118.4
- N5-C4-C17: 119.4
- C4-N5-C6: 121.3
- N5-C6-C7: 116.4
- C6-C7-C8: 108.8
- C6-C7-C16: 110.4
- C8-C7-C16: 114.7
- C7-C8-C9: 114.2
- C8-C9-C10: 114.6
- C9-C10-C11: 114.4